Computed bonds broken and formed (gas phase, 298.15 K, bond dissociation enthalpies in kJ/mol, ±2 kJ/mol)

c1cnc(C2CC2)cn1 + ClCl → Clc1nccnc1C1CC1 + Cl: ΔH -125 kJ/mol
  broken: C-H in c1cnc(C2CC2)cn1 447, Cl-Cl in ClCl 242
  formed: C-Cl in Clc1nccnc1C1CC1 383, H-Cl in Cl 431

C=Cc1cccnc1O + C → CO + C=Cc1cccnc1: ΔH 85 kJ/mol
  broken: O-C in C=Cc1cccnc1O 476, C-H in C 438
  formed: O-C in CO 384, C-H in C=Cc1cccnc1 445